Bond dissociation enthalpy by substituent (calculated, isolated molecules, 298.15 K, ±3 kJ/mol):

{"substituent": "phenyl", "molecule": "O=P(O)(O)Oc1ccc(-c2ccccc2)cc1", "product": "O=P(O)(O)Oc1c[c]c(-c2ccccc2)cc1 + [H]", "bond_dissociation_enthalpy_kj_per_mol": 471.8}
{"substituent": "trifluoromethyl", "molecule": "O=P(O)(O)Oc1ccc(C(F)(F)F)cc1", "product": "O=P(O)(O)Oc1c[c]c(C(F)(F)F)cc1 + [H]", "bond_dissociation_enthalpy_kj_per_mol": 478.5}
{"substituent": "chloro", "molecule": "O=P(O)(O)Oc1ccc(Cl)cc1", "product": "O=P(O)(O)Oc1c[c]c(Cl)cc1 + [H]", "bond_dissociation_enthalpy_kj_per_mol": 479.8}
{"substituent": "methoxycarbonyl", "molecule": "COC(=O)c1ccc(OP(=O)(O)O)cc1", "product": "COC(=O)c1[c]cc(OP(=O)(O)O)cc1 + [H]", "bond_dissociation_enthalpy_kj_per_mol": 476.4}
{"substituent": "carboxy", "molecule": "O=C(O)c1ccc(OP(=O)(O)O)cc1", "product": "O=C(O)c1[c]cc(OP(=O)(O)O)cc1 + [H]", "bond_dissociation_enthalpy_kj_per_mol": 477.7}